Reaction thermochemistry, calculated (isolated molecules, 298.15 K, ±2 kJ/mol):

| reaction | type | heat of reaction (kJ/mol) |
| --- | --- | --- |
| COCC(=O)C=CO + methane, C -> CC=CO + COCC=O | exchange of groups with methane | 89 |
| Cc1cccc(NO)c1 + chlorine, ClCl -> Cc1ccc(Cl)c(NO)c1 + hydrogen chloride, Cl | chlorination of the aromatic ring | -125 |
| CCC(=O)NCC#N + chlorine, ClCl -> N#CCNC(=O)CCCl + hydrogen chloride, Cl | chlorination of a saturated carbon | -118 |
| CCC=CCCCl + hydrogen bromide, Br -> CCC(Br)CCCCl | addition of hydrogen bromide to the C=C bond | -78 |
| N#Cc1nc(F)c[nH]1 + chlorine, ClCl -> N#Cc1nc(F)c(Cl)[nH]1 + hydrogen chloride, Cl | chlorination of the aromatic ring | -98 |
| OC=C(O)CC(F)F + 1,3-butadiene, C=CC=C -> OC1CC=CCC1(O)CC(F)F | Diels-Alder reaction with 1,3-butadiene | -160 |
| CSCCCCCCN + methane, C -> CCCCCCSC + methylamine, CN | exchange of groups with methane | 19 |
| SC1CCCSC1 + chlorine, ClCl -> SC1CSCC(Cl)C1 + hydrogen chloride, Cl | chlorination of a saturated carbon | -132 |
| CNC(=O)CCF + chlorine, ClCl -> CNC(=O)C(Cl)CF + hydrogen chloride, Cl | chlorination of a saturated carbon | -116 |
| OCC1COC(CO)C1 -> O=CC1CC(CO)CO1 + hydrogen, [H][H] | loss of hydrogen from the alcohol | 86 |
| CC(Cl)C[N+](=O)[O-] + 3 hydrogen, [H][H] -> CC(Cl)CN + 2 water, O | reduction of the nitro group with hydrogen | -443 |